# Reaction thermochemistry (calculated, isolated molecules, 298.15 K, ±0.8 kcal/mol)

reaction: ΔH (kcal/mol); Gibbs energy of reaction (kcal/mol)
OCc1oncc1Cl + Cl -> OCc1ccno1 + ClCl: 24.5; 24.0
OC(Cl)c1ccno1 + Cl -> OCc1ccno1 + ClCl: 30.4; 29.6
O=Cc1ccno1 + [H][H] -> OCc1ccno1: -18.1; -9.9
OCc1cc(Cl)no1 + Cl -> OCc1ccno1 + ClCl: 25.8; 25.5
O=[N+]([O-])c1cnoc1CO + O -> OCc1ccno1 + O[N+](=O)[O-]: 26.2; 24.1
O=[N+]([O-])c1cc(CO)on1 + O -> OCc1ccno1 + O[N+](=O)[O-]: 21.3; 20.0
CO + Cc1ccno1 -> OCc1ccno1 + C: -2.6; -0.7
Oc1onc(-c2ccccc2)c1Cl + Cl -> Oc1cc(-c2ccccc2)no1 + ClCl: 23.5; 22.9
O=[N+]([O-])c1cccc(-c2cc(O)on2)c1 + O -> Oc1cc(-c2ccccc2)no1 + O[N+](=O)[O-]: 30.2; 28.7
O=[N+]([O-])c1c(-c2ccccc2)noc1O + O -> Oc1cc(-c2ccccc2)no1 + O[N+](=O)[O-]: 28.6; 26.4
Oc1cc(-c2cccc(Cl)c2)no1 + Cl -> Oc1cc(-c2ccccc2)no1 + ClCl: 29.2; 28.7
Cc1cc(O)on1 + FC(F)F -> Oc1cc(C(F)(F)F)no1 + C: 2.3; 4.1
Oc1onc(C(F)(F)F)c1Cl + Cl -> Oc1cc(C(F)(F)F)no1 + ClCl: 22.6; 22.0
O=[N+]([O-])c1c(C(F)(F)F)noc1O + O -> Oc1cc(C(F)(F)F)no1 + O[N+](=O)[O-]: 26.2; 24.0
Oc1cc(C(Cl)c2ccccc2)no1 + Cl -> Oc1cc(Cc2ccccc2)no1 + ClCl: 26.4; 25.7
Cc1cc(O)on1 + Cc1ccccc1 -> Oc1cc(Cc2ccccc2)no1 + C: -2.2; 0.8
O=[N+]([O-])c1c(Cc2ccccc2)noc1O + O -> Oc1cc(Cc2ccccc2)no1 + O[N+](=O)[O-]: 31.6; 29.0
Oc1cc(Cc2ccccc2Cl)no1 + Cl -> Oc1cc(Cc2ccccc2)no1 + ClCl: 29.7; 28.9
Oc1cc(Cc2ccc(Cl)cc2)no1 + Cl -> Oc1cc(Cc2ccccc2)no1 + ClCl: 29.3; 28.6
O=[N+]([O-])c1ccc(Cc2cc(O)on2)cc1 + O -> Oc1cc(Cc2ccccc2)no1 + O[N+](=O)[O-]: 30.6; 29.0
O=[N+]([O-])c1c(O)noc1O + O -> Oc1cc(O)on1 + O[N+](=O)[O-]: 29.3; 27.3
Oc1noc(O)c1Cl + Cl -> Oc1cc(O)on1 + ClCl: 22.7; 22.3
O=[N+]([O-])c1conc1O + O -> Oc1ccon1 + O[N+](=O)[O-]: 24.2; 22.6
Oc1nocc1Cl + Cl -> Oc1ccon1 + ClCl: 23.2; 22.9
Oc1cc(Cl)on1 + Cl -> Oc1ccon1 + ClCl: 26.2; 25.8
O=[N+]([O-])c1cc(O)no1 + O -> Oc1ccon1 + O[N+](=O)[O-]: 20.7; 19.6
O=[N+]([O-])c1ccccc1Cc1cc(S)on1 + O -> Sc1cc(Cc2ccccc2)no1 + O[N+](=O)[O-]: 28.4; 26.5
Sc1cc(C(Cl)c2ccccc2)no1 + Cl -> Sc1cc(Cc2ccccc2)no1 + ClCl: 26.3; 25.7
Sc1onc(Cc2ccccc2)c1Cl + Cl -> Sc1cc(Cc2ccccc2)no1 + ClCl: 26.0; 24.6
O=[N+]([O-])c1c(Cc2ccccc2)noc1S + O -> Sc1cc(Cc2ccccc2)no1 + O[N+](=O)[O-]: 27.8; 24.7
Sc1cc(Cc2cccc(Cl)c2)no1 + Cl -> Sc1cc(Cc2ccccc2)no1 + ClCl: 29.4; 28.6
Cc1cc(S)no1 + Cc1ccccc1 -> Sc1cc(Cc2ccccc2)on1 + C: -2.2; 1.0
O=[N+]([O-])c1c(S)noc1Cc1ccccc1 + O -> Sc1cc(Cc2ccccc2)on1 + O[N+](=O)[O-]: 25.6; 23.3
Sc1cc(Cc2ccc(Cl)cc2)on1 + Cl -> Sc1cc(Cc2ccccc2)on1 + ClCl: 28.3; 27.6
Sc1cc(C(Cl)c2ccccc2)on1 + Cl -> Sc1cc(Cc2ccccc2)on1 + ClCl: 25.4; 24.7
Sc1noc(Cc2ccccc2)c1Cl + Cl -> Sc1cc(Cc2ccccc2)on1 + ClCl: 24.8; 24.0
O=[N+]([O-])c1ccccc1Cc1cc(S)no1 + O -> Sc1cc(Cc2ccccc2)on1 + O[N+](=O)[O-]: 27.6; 25.4